**Conformers of c1cc([C@H]2[C@@H]3[C@@H](c4ccncc4)[C@H]23)ccn1 (calculated, gas phase, atoms numbered as in the SMILES, hydrogens last, from a machine-learned potential, ±0.4 kJ/mol)**

| conformer | shape | relative energy (kJ/mol) |
| --- | --- | --- |
| 1 | C2-C3-C4-C5 -34°; C5-C6-C7-C8 32° | 0.0 |
| 2 | C2-C3-C4-C5 54°; C5-C6-C7-C8 -147° | 9.6 |
| 3 | C2-C3-C4-C5 56°; C5-C6-C7-C8 126° | 19.1 |